**Conformers of CO[C@]1(NC(=O)c2cccs2)[C@@H](C)C[C@]1(N)SC, computed (gas phase, atoms numbered as in the SMILES, hydrogens last, ±0.1 kcal/mol)**

{"conformer": "1", "shape": "C1-O2-C3-N4 112°; O2-C3-N4-C5 -57°; C3-N4-C5-O6 -10°; N4-C5-C7-C8 -4°; C14-C15-N16-H32 -165°; hydrogen bond N4-H···N16 2.09 Å", "energy_above_the_lowest_kcal_per_mol": 0.00}
{"conformer": "2", "shape": "C1-O2-C3-N4 -47°; O2-C3-N4-C5 -54°; C3-N4-C5-O6 -1°; N4-C5-C7-C8 0°; C14-C15-N16-H32 -168°; hydrogen bond N4-H···N16 2.06 Å", "energy_above_the_lowest_kcal_per_mol": 0.52}
{"conformer": "3", "shape": "C1-O2-C3-N4 -47°; O2-C3-N4-C5 -55°; C3-N4-C5-O6 2°; N4-C5-C7-C8 -178°; C14-C15-N16-H32 -50°; hydrogen bond N4-H···N16 2.06 Å", "energy_above_the_lowest_kcal_per_mol": 0.84}
{"conformer": "4", "shape": "C1-O2-C3-N4 65°; O2-C3-N4-C5 58°; C3-N4-C5-O6 3°; N4-C5-C7-C8 11°; C14-C15-N16-H32 163°; hydrogen bond N16-H···O6 2.15 Å", "energy_above_the_lowest_kcal_per_mol": 1.87}
{"conformer": "5", "shape": "C1-O2-C3-N4 64°; O2-C3-N4-C5 -86°; C3-N4-C5-O6 7°; N4-C5-C7-C8 -5°; C14-C15-N16-H32 33°", "energy_above_the_lowest_kcal_per_mol": 3.36}